Computed bonds broken and formed (gas phase, 298.15 K, bond dissociation enthalpies in kcal/mol, from a machine-learned potential, ±0.6 kcal/mol)

CC(=O)C1CCN(S)C1 + bromine, BrBr -> SN1CCC(Br)C1 + CC(=O)Br; broken C-C in CC(=O)C1CCN(S)C1 81.0, Br-Br in bromine, BrBr 46.0; formed C-Br in SN1CCC(Br)C1 68.0, C-Br in CC(=O)Br 69.3; ΔH 127.0 - 137.3 = -10.3 kcal/mol

CC(=O)N1CCC(C(F)(F)F)C1 + hydrogen chloride, Cl -> O=C(CCl)N1CCC(C(F)(F)F)C1 + hydrogen, [H][H]; broken C-H in CC(=O)N1CCC(C(F)(F)F)C1 98.6, Cl-H in hydrogen chloride, Cl 103.0; formed C-Cl in O=C(CCl)N1CCC(C(F)(F)F)C1 78.0, H-H in hydrogen, [H][H] 104.1; ΔH 201.6 - 182.1 = 19.5 kcal/mol

CC(=O)N1CCC(C(N)=O)C1 + chloromethane, CCl -> acetone, CC(C)=O + NC(=O)C1CCN(Cl)C1; broken C-N in CC(=O)N1CCC(C(N)=O)C1 90.5, C-Cl in chloromethane, CCl 83.6; formed C-C in acetone, CC(C)=O 84.2, N-Cl in NC(=O)C1CCN(Cl)C1 56.6; ΔH 174.1 - 140.8 = 33.3 kcal/mol